**Bond dissociation enthalpies, calculated (gas phase, 298.15 K, machine-learned potential, ±2 kJ/mol)**

N#Cc1cnnc(N)n1

bond	radicals formed	bond dissociation enthalpy (kJ/mol)
C-C	[C]#N + Nc1n[c]cnn1	506
C-N	N#Cc1cnn[c]n1 + [NH2] (amino radical)	480
C-H	N#Cc1[c]nnc(N)n1 + [H] (hydrogen atom)	469
N-H	N#Cc1cnnc([NH])n1 + [H] (hydrogen atom)	444

CC(=O)OCCc1cccc(CN)c1

bond	radicals formed	bond dissociation enthalpy (kJ/mol)
C-C	[CH3] (methyl radical) + NCc1cccc(CCO[C]=O)c1	398
C-O	C[C]=O (acetyl radical) + NCc1cccc(CC[O])c1	422
C-O	CC([O])=O + [CH2]Cc1cccc(CN)c1	379
C-C	[CH2]OC(C)=O + [CH2]c1cccc(CN)c1	329
C-C	[CH2]COC(C)=O + NCc1c[c]ccc1	438
C-C	CC(=O)OCCc1c[c]ccc1 + [CH2]N	401
C-N	[CH2]c1cccc(CCOC(C)=O)c1 + [NH2] (amino radical)	309
C-H	[CH2]C(=O)OCCc1cccc(CN)c1 + [H] (hydrogen atom)	415
C-H	CC(=O)O[CH]Cc1cccc(CN)c1 + [H] (hydrogen atom)	415
C-H	CC(=O)OC[CH]c1cccc(CN)c1 + [H] (hydrogen atom)	376
C-H	CC(=O)OCCc1[c]ccc(CN)c1 + [H] (hydrogen atom)	471
C-H	CC(=O)OCCc1c[c]cc(CN)c1 + [H] (hydrogen atom)	471
C-H	CC(=O)OCCc1cc[c]c(CN)c1 + [H] (hydrogen atom)	472
C-H	CC(=O)OCCc1cccc([CH]N)c1 + [H] (hydrogen atom)	339
N-H	CC(=O)OCCc1cccc(C[NH])c1 + [H] (hydrogen atom)	418
C-H	CC(=O)OCCc1[c]c(CN)ccc1 + [H] (hydrogen atom)	470

CSc1cnc(C(C)=O)cn1

bond	radicals formed	bond dissociation enthalpy (kJ/mol)
C-S	[CH3] (methyl radical) + CC(=O)c1cnc([S])cn1	314
C-S	C[S] + CC(=O)c1cn[c]cn1	358
C-C	CSc1cn[c]cn1 + C[C]=O (acetyl radical)	399
C-C	CSc1cnc([C]=O)cn1 + [CH3] (methyl radical)	370
C-H	[CH2]Sc1cnc(C(C)=O)cn1 + [H] (hydrogen atom)	398
C-H	CSc1[c]nc(C(C)=O)cn1 + [H] (hydrogen atom)	449
C-H	[CH2]C(=O)c1cnc(SC)cn1 + [H] (hydrogen atom)	400
C-H	CSc1cnc(C(C)=O)[c]n1 + [H] (hydrogen atom)	458

NC(=O)C1CCN=N1

bond	radicals formed	bond dissociation enthalpy (kJ/mol)
C-N	[NH2] (amino radical) + O=[C]C1CCN=N1	430
C-C	N[C]=O + [CH]1CCN=N1	311
N-H	[NH]C(=O)C1CCN=N1 + [H] (hydrogen atom)	483
C-H	NC(=O)[C]1CCN=N1 + [H] (hydrogen atom)	343
C-H	NC(=O)C1[CH]CN=N1 + [H] (hydrogen atom)	415
C-H	NC(=O)C1C[CH]N=N1 + [H] (hydrogen atom)	356

CC#CC1=CCCC1

bond	radicals formed	bond dissociation enthalpy (kJ/mol)
C-C	[CH3] (methyl radical) + [C]#CC1=CCCC1	508
C-C	[C]#CC + [C]1=CCCC1	595
C-H	[CH2]C#CC1=CCCC1 + [H] (hydrogen atom)	366
C-H	CC#CC1=[C]CCC1 + [H] (hydrogen atom)	480
C-H	CC#CC1=C[CH]CC1 + [H] (hydrogen atom)	335
C-H	CC#CC1=CC[CH]C1 + [H] (hydrogen atom)	405
C-H	CC#CC1=CCC[CH]1 + [H] (hydrogen atom)	359

COCCC(=N)OCN

bond	radicals formed	bond dissociation enthalpy (kJ/mol)
C-O	[CH3] (methyl radical) + N=C(CC[O])OCN	343
C-O	C[O] (methoxy radical) + [CH2]CC(=N)OCN	355
C-C	[CH2]OC + [CH2]C(=N)OCN	327
C-C	[CH2]COC + N=[C]OCN	383
C-O	COCC[C]=N + NC[O]	403
C-O	COCCC(=N)[O] + [CH2]N	327
C-N	[CH2]OC(=N)CCOC + [NH2] (amino radical)	373
C-H	[CH2]OCCC(=N)OCN + [H] (hydrogen atom)	396
C-H	CO[CH]CC(=N)OCN + [H] (hydrogen atom)	386
C-H	COC[CH]C(=N)OCN + [H] (hydrogen atom)	392
N-H	COCCC(=[N])OCN + [H] (hydrogen atom)	408
C-H	COCCC(=N)O[CH]N + [H] (hydrogen atom)	402
N-H	COCCC(=N)OC[NH] + [H] (hydrogen atom)	429